# Calculated geometry (isolated molecules, Å, at the energy minimum)

## N#Cc1ccc(/C=C/C=C\C=C\CF)cc1, C14H12FN

Rotational constants (GHz): 1.126, 0.159, 0.140

28
N#Cc1ccc(/C=C/C=C\C=C\CF)cc1
H -1.6776 -0.4689 -5.8780
H 1.1930 -2.7293 -3.0030
C -0.4998 1.1368 1.8468
N -1.1271 3.5202 5.9998
C -0.8199 2.7698 5.1723
H -0.0904 -0.0632 -0.5884
C 0.4820 -0.8876 -0.1835
H 1.3419 -1.0018 3.7163
C -0.8686 2.0334 2.8328
H 1.5305 -2.7063 -0.6606
C 0.3061 0.0285 2.1446
C -0.8454 0.0037 -5.3531
H -0.4168 -0.0828 -2.6859
C 0.7678 -1.9082 -2.4378
C -0.1014 -0.9911 -4.5315
H 0.6882 0.5933 5.4841
H -1.4903 2.8841 2.5945
F -1.3667 1.0139 -4.5659
C 0.0377 -0.9174 -3.2018
C 0.3588 0.7413 4.4660
H 1.3168 -1.7752 1.5144
H -0.8466 1.3005 0.8368
C 0.7218 -0.1505 3.4691
H 0.3414 -1.8141 -5.0828
H -0.1908 0.4663 -6.0939
C -0.4386 1.8408 4.1497
C 0.9614 -1.8953 -1.1001
C 0.7326 -0.9411 1.1393

## O=C/C=C(/O)CC=O, C5H6O3

Rotational constants (GHz): 4.297, 1.313, 1.012

14
O=C/C=C(/O)CC=O
C 0.0063 1.6128 -1.5258
C 0.2973 0.7683 -0.3248
C 0.6471 -1.0917 1.9748
O -0.7886 1.3514 -2.4054
C -0.2824 -1.3477 0.8927
H 1.3725 0.5699 -0.3095
H -1.3655 -0.1701 -1.7882
C -0.4622 -0.5220 -0.1635
H 0.6662 -1.8721 2.7533
H 0.5868 2.5462 -1.5787
H -0.8695 -2.2541 0.9307
O 1.3779 -0.1182 2.0843
O -1.3488 -0.8639 -1.1035
H 0.1629 1.3911 0.5636

## O=C/C=C(\O)CC=O, C5H6O3

Rotational constants (GHz): 5.615, 1.022, 0.952

14
O=C/C=C(\O)CC=O
O 0.4352 2.7187 -0.8460
C -0.6478 -1.3057 0.1786
H -0.0266 0.8185 1.8177
H 0.6011 3.1182 1.1173
H 0.0189 1.2880 -1.5645
H -0.8384 -1.4326 1.2401
H -1.5439 -1.5709 -0.3889
C -0.2891 0.1024 -0.1578
O -0.2525 0.3373 -1.4614
C 0.3709 2.3792 0.3395
H 0.8609 -2.0958 -1.2548
C 0.4502 -2.2617 -0.2459
O 0.8522 -3.1513 0.4588
C 0.0090 1.0557 0.7672

## CC(=O)NC#C[C@H](CN1CCCNC1)[C@@H](N)c1ccc[nH]1, C15H23N5O

Rotational constants (GHz): 0.362, 0.195, 0.155

44
CC(=O)NC#C[C@H](CN1CCCNC1)[C@@H](N)c1ccc[nH]1
H 3.2082 -0.4165 -0.5099
C -3.6652 0.1519 -1.4807
C 1.7234 2.5439 -0.1270
H 5.1827 0.9872 0.1168
H 1.9409 2.9403 -1.1330
H 4.6702 3.2038 1.2674
C -2.6814 -1.6575 2.7634
H -0.8298 -1.5655 3.6767
C -3.3428 0.5858 -2.7437
C 4.1766 1.2547 0.4457
C 0.5067 -0.9518 -0.7346
H 3.3715 1.0110 -1.5400
N -2.6569 -0.6571 -1.0349
H -3.9408 1.2328 -3.3612
N -0.7257 -2.9650 -1.6405
C -0.0650 -1.1508 0.5956
H -2.6881 -2.2713 4.8401
C 4.0170 2.7685 0.5123
N 1.8046 1.0818 -0.1245
O -3.2976 -1.6234 1.7177
H -3.6125 -0.8100 4.4687
H -2.6517 -1.0864 -0.1193
H -4.2466 -2.3842 3.9895
C 3.1490 0.6716 -0.5117
C 0.7938 0.5253 -1.0076
H 4.2959 3.2072 -0.4497
H 2.3967 2.8800 1.7315
C -1.6865 -0.7562 -1.9981
H 0.1128 -1.4506 -2.7687
H -1.5358 0.1239 -3.9891
H -4.5257 0.3432 -0.8653
H 0.1305 -3.4787 -1.4673
H 4.0215 0.8259 1.4379
H -0.1341 1.0809 -0.8672
H 0.7043 2.8239 0.1345
C -0.4310 -1.5472 -1.8268
N -1.3106 -1.5373 2.7955
H 1.0763 0.6373 -2.0678
C -3.3397 -1.8006 4.1071
H 1.4399 -1.5197 -0.7897
C -0.6029 -1.3369 1.6572
C -2.0870 0.0079 -3.0710
H -1.3071 -3.0926 -0.8208
N 2.6417 3.1702 0.7921